Heats of reaction, calculated (isolated molecules, 298.15 K, ±0.03 eV):

reaction: reaction enthalpy (eV) | Gibbs energy of reaction (eV)
C[Si](C)(C)CCC(=O)O + methylamine (CN) -> CNC(=O)CC[Si](C)(C)C + water (O): -0.267 | -0.213
C[Si](C)(C)CCC(=O)O -> CC[Si](C)(C)C + carbon dioxide (O=C=O): -0.256 | -0.713
C[Si](C)(C)CCC(=O)O + methane (C) -> CCC[Si](C)(C)C + formic acid (O=CO): 0.447 | 0.363
C[Si](C)(C)CCC(=O)O + chlorine (ClCl) -> C[Si](C)(C)C(Cl)CC(=O)O + hydrogen chloride (Cl): -1.249 | -1.210
C[Si](C)(C)CCC(=O)O + methane (C) -> propionic acid (CCC(=O)O) + C[Si](C)(C)C: -0.002 | -0.033
C[Si](C)(C)CCC(=O)O + chlorine (ClCl) -> C[Si](C)(CCl)CCC(=O)O + hydrogen chloride (Cl): -1.128 | -1.061
C[Si](C)(C)CCC(=O)O + methanol (CO) -> COC(=O)CC[Si](C)(C)C + water (O): -0.206 | -0.111